Geometry and vibrations (calculated, gas phase, Å, at the energy minimum)

O=C(Nc1ncnc2cnncc12)c1cccnc1, C12H8N6O

27
O=C(Nc1ncnc2cnncc12)c1cccnc1
C 3.21 -1.06 0.18
H 5.86 0.70 1.28
C -1.65 0.03 -2.02
N 3.95 1.44 1.20
C 2.25 -0.06 0.38
N -3.72 -0.42 -2.95
N -2.38 -0.17 -3.08
H 5.29 -1.53 0.37
C -3.46 0.27 1.64
C 0.84 -0.36 0.02
C 2.68 1.17 0.88
C -3.55 -0.14 -0.57
C -2.17 0.04 -0.69
H -5.34 -0.58 -1.71
N -4.22 -0.04 0.61
H 1.98 1.99 1.01
C -1.48 0.29 0.52
N -2.12 0.44 1.66
H -0.60 0.20 -2.20
C 4.52 -0.79 0.51
H -3.96 0.40 2.59
N -0.10 0.48 0.60
C 4.84 0.47 1.02
H 2.89 -2.01 -0.23
H 0.17 0.91 1.47
C -4.27 -0.40 -1.77
O 0.55 -1.26 -0.73

Harmonic vibrations (cm^-1): 31, 40, 50, 105, 123, 148, 174, 199, 257, 276, 311, 390, 413, 423, 447, 453, 487, 526, 547, 603, 620, 634, 648, 707, 719, 728, 745, 781, 832, 842, 849, 908, 920, 928, 948, 953, 961, 994, 994, 1018, 1042, 1056, 1102, 1128, 1132, 1192, 1216, 1229, 1272, 1294, 1315, 1320, 1349, 1367, 1374, 1447, 1453, 1461, 1465, 1496, 1524, 1596, 1615, 1618, 1640, 1652, 1766, 3165, 3182, 3195, 3199, 3206, 3219, 3222, 3583
Zero-point energy: 513.3 kJ/mol
Entropy at 298.15 K (vibrations below 60 cm^-1 counted as 60): 498.2 J/(mol K)
Rotational constants (GHz): 0.981, 0.199, 0.176

O=C(Nc1ncnc2ncsc12)N[C@@H]1CCCCO1, C11H13N5O2S

32
O=C(Nc1ncnc2ncsc12)N[C@@H]1CCCCO1
C -0.29 -2.07 1.83
C 0.23 -1.83 0.42
C -1.57 5.14 -3.32
C 2.23 -2.98 0.85
H -0.06 -4.20 1.83
N -0.27 -0.61 -0.12
H 2.28 -4.25 2.57
H -0.93 0.80 -2.91
N -1.35 5.52 -2.11
S -1.45 3.44 -3.67
H 1.92 -3.78 0.18
H 2.24 -2.53 2.94
N -0.77 0.81 -1.91
H -0.20 0.25 0.42
H -0.28 3.39 1.62
C -1.05 4.42 -1.33
N -0.77 4.51 -0.02
H 3.31 -2.84 0.75
C -0.51 3.36 0.56
H -1.82 5.82 -4.12
C 0.32 -3.35 2.40
C -0.77 2.03 -1.29
C 1.84 -3.30 2.28
N -0.50 2.13 0.01
H -1.38 -2.13 1.81
H 0.01 -3.49 3.43
C -1.06 3.20 -2.01
O -0.46 -1.39 -2.26
H -0.08 -2.64 -0.24
H -0.01 -1.21 2.45
O 1.65 -1.75 0.42
C -0.47 -0.49 -1.45

Harmonic vibrations (cm^-1): 21, 28, 53, 69, 79, 127, 154, 155, 207, 236, 250, 278, 337, 362, 385, 407, 460, 482, 489, 518, 541, 554, 566, 571, 587, 671, 676, 700, 713, 771, 781, 799, 830, 834, 859, 864, 885, 900, 922, 947, 986, 997, 1008, 1065, 1086, 1090, 1098, 1127, 1167, 1205, 1209, 1242, 1263, 1267, 1288, 1295, 1312, 1326, 1343, 1365, 1371, 1384, 1387, 1394, 1416, 1419, 1455, 1480, 1488, 1499, 1500, 1512, 1529, 1574, 1606, 1627, 1788, 2987, 3027, 3031, 3040, 3043, 3087, 3092, 3098, 3114, 3197, 3226, 3485, 3618
Zero-point energy: 659.6 kJ/mol
Entropy at 298.15 K (vibrations below 60 cm^-1 counted as 60): 534.5 J/(mol K)
Rotational constants (GHz): 0.945, 0.152, 0.137

O=C(Nc1ncncn1)[C@@H]1CCCC[C@@H]2CCCCC[C@@H]21, C16H24N4O

45
O=C(Nc1ncncn1)[C@@H]1CCCC[C@@H]2CCCCC[C@@H]21
C 0.23 3.11 0.39
H 2.21 -0.99 0.96
N -0.88 2.53 -0.07
H -2.08 -0.66 3.40
C -1.55 -1.37 2.75
C -0.86 -1.06 -0.58
H -2.52 2.86 -1.26
H -2.27 -2.64 -0.37
H -3.21 -2.19 1.68
H -0.13 -2.72 -1.74
H 3.49 -1.33 -1.01
H 0.53 0.51 -0.56
C -1.61 3.30 -0.87
N 1.09 2.45 1.22
N -1.33 4.55 -1.25
C 0.00 0.19 1.48
C -0.51 -1.71 -1.92
C 2.51 -0.89 -1.16
H -1.44 -1.84 -2.47
C 1.96 -1.37 -2.50
C -0.20 5.02 -0.72
H -0.93 0.74 1.39
C -1.58 -2.11 0.28
H 0.08 6.03 -0.98
H 0.29 -0.53 3.49
H -1.59 -0.27 -0.78
H 0.31 -1.25 -3.85
O 1.98 0.96 2.61
H 2.03 -2.46 -2.54
C 1.08 1.19 1.84
H 2.61 -0.99 -3.29
H 1.88 3.01 1.51
H 2.66 0.20 -1.20
H 1.40 -2.27 0.08
C 0.51 -0.99 -2.81
C -2.36 -1.54 1.47
H 0.38 0.10 -2.74
C 0.34 -0.36 0.07
H -0.86 -2.86 0.63
N 0.62 4.37 0.09
H -2.79 -0.58 1.17
C -0.11 -0.90 2.54
H -1.52 -2.32 3.29
H 0.52 -1.74 2.27
C 1.63 -1.20 0.06

Harmonic vibrations (cm^-1): 25, 49, 56, 86, 92, 94, 131, 152, 186, 203, 211, 250, 257, 267, 286, 308, 317, 345, 364, 371, 407, 430, 449, 497, 502, 556, 560, 598, 646, 695, 704, 717, 735, 766, 777, 797, 825, 836, 851, 858, 888, 907, 923, 942, 962, 968, 978, 988, 1001, 1012, 1019, 1040, 1047, 1048, 1074, 1102, 1104, 1109, 1125, 1136, 1161, 1168, 1186, 1188, 1210, 1223, 1229, 1239, 1247, 1261, 1283, 1292, 1300, 1306, 1315, 1331, 1342, 1353, 1364, 1371, 1375, 1377, 1388, 1391, 1394, 1398, 1401, 1406, 1414, 1424, 1433, 1446, 1485, 1490, 1493, 1494, 1495, 1503, 1508, 1511, 1517, 1538, 1610, 1622, 1761, 2994, 3008, 3010, 3013, 3014, 3020, 3022, 3026, 3030, 3041, 3053, 3058, 3059, 3061, 3066, 3067, 3070, 3076, 3077, 3087, 3106, 3186, 3193, 3583
Zero-point energy: 1039.5 kJ/mol
Entropy at 298.15 K (vibrations below 60 cm^-1 counted as 60): 572.9 J/(mol K)
Rotational constants (GHz): 0.386, 0.245, 0.219

O=C(Nc1ncncn1)[C@@H]1CCCC[C@@H]2CCCCC[C@H]21, C16H24N4O

45
O=C(Nc1ncncn1)[C@@H]1CCCC[C@@H]2CCCCC[C@H]21
H -0.96 0.42 -1.99
C 0.33 -3.50 -1.61
C -1.18 3.61 0.52
C -2.39 5.38 1.18
C 2.15 0.33 1.65
H 0.66 1.87 1.97
N -1.44 4.93 0.38
H 1.72 -1.36 2.88
C -0.41 -2.90 -2.80
H 3.30 -1.42 2.13
H 1.38 -3.22 -1.64
H 1.78 -3.11 1.24
C 1.72 -2.09 0.86
C 0.28 -1.82 0.38
H -3.24 2.76 2.83
C 0.41 1.91 -0.53
N -0.19 3.16 -0.31
H -0.02 -3.34 -3.72
H 2.70 0.87 2.43
H 1.23 -0.46 -0.99
C 0.24 -0.56 -0.52
H -0.34 -1.63 1.26
C 2.25 -1.16 1.94
C -2.72 3.39 2.12
H -0.15 -3.90 0.46
C -0.02 0.72 0.28
H 0.72 -1.09 -3.13
H 0.20 3.89 -0.89
H -1.46 -3.19 -2.74
C -0.77 -0.61 -1.68
C 0.70 0.83 1.64
C -0.29 -3.09 -0.26
N -3.08 4.67 2.08
C -0.32 -1.38 -2.91
H 0.29 -4.59 -1.70
H 2.39 -2.05 -0.01
H -1.74 -0.98 -1.32
H 2.63 0.58 0.70
H 0.13 0.27 2.39
H -1.08 0.80 0.48
H -1.37 -2.99 -0.39
O 1.29 1.89 -1.36
N -1.79 2.80 1.38
H -0.91 -1.07 -3.77
H -2.63 6.43 1.10

Harmonic vibrations (cm^-1): 25, 40, 46, 80, 86, 96, 137, 151, 179, 200, 222, 229, 262, 283, 299, 317, 333, 347, 363, 402, 407, 432, 447, 502, 507, 524, 558, 583, 662, 685, 709, 722, 753, 770, 790, 810, 821, 836, 846, 858, 873, 879, 925, 936, 961, 968, 989, 989, 997, 1008, 1013, 1044, 1047, 1061, 1079, 1084, 1108, 1124, 1137, 1146, 1156, 1166, 1171, 1185, 1190, 1218, 1227, 1238, 1262, 1269, 1280, 1287, 1292, 1311, 1320, 1326, 1334, 1356, 1371, 1372, 1374, 1389, 1390, 1396, 1396, 1399, 1402, 1407, 1413, 1423, 1426, 1446, 1484, 1488, 1490, 1492, 1494, 1503, 1503, 1504, 1512, 1539, 1610, 1623, 1758, 2995, 3011, 3012, 3016, 3016, 3019, 3027, 3028, 3030, 3041, 3048, 3055, 3060, 3060, 3064, 3066, 3070, 3074, 3076, 3081, 3095, 3189, 3194, 3583
Zero-point energy: 1039.5 kJ/mol
Entropy at 298.15 K (vibrations below 60 cm^-1 counted as 60): 573.8 J/(mol K)
Rotational constants (GHz): 0.564, 0.174, 0.160